Bond dissociation enthalpy by substituent, calculated (gas phase, 298.15 K, from a machine-learned potential, ±0.019 eV)

substituent	molecule	product	bond dissociation enthalpy (eV)
formyl	CC(C#N)CC=O	C[CH]C#N + [CH2]C=O	3.208
methoxycarbonyl	COC(=O)CC(C)C#N	[CH2]C(=O)OC + C[CH]C#N	3.361
cyclopropyl	CC(C#N)CC1CC1	C[CH]C#N + [CH2]C1CC1	3.433
nitro	CC(C#N)C[N+](=O)[O-]	C[CH]C#N + [CH2][N+](=O)[O-]	3.447
tert-butyl	CC(C#N)CC(C)(C)C	C[CH]C#N + [CH2]C(C)(C)C	3.484
acetoxy	CC(=O)OCC(C)C#N	[CH2]OC(C)=O + C[CH]C#N	3.493
isopropyl	CC(C)CC(C)C#N	[CH2]C(C)C + C[CH]C#N	3.544
benzyl	CC(C#N)CCc1ccccc1	C[CH]C#N + [CH2]Cc1ccccc1	3.608